# Bond dissociation enthalpies (calculated, gas phase, 298.15 K, some bonds left out, machine-learned potential, ±0.5 kcal/mol)

## ClN1CCOCC1

bond	radicals formed	bond dissociation enthalpy (kcal/mol)
Cl-N	[Cl] (chlorine atom) + C1COCC[N]1	58.5
C-H	ClN1C[CH]OCC1 + [H] (hydrogen atom)	97.3

## COCC1CCC(N)C1=O

bond	radicals formed	bond dissociation enthalpy (kcal/mol)
C-H	COCC1CC[C](N)C1=O + [H] (hydrogen atom)	74.9
C-N	COCC1CC[CH]C1=O + [NH2] (amino radical)	78.6
C-C	[CH2]OC + NC1CC[CH]C1=O	78.9
C-O	[CH3] (methyl radical) + NC1CCC(C[O])C1=O	84.3
C-O	C[O] (methoxy radical) + [CH2]C1CCC(N)C1=O	86.6
C-H	COC[C]1CCC(N)C1=O + [H] (hydrogen atom)	89.5
C-H	CO[CH]C1CCC(N)C1=O + [H] (hydrogen atom)	95.9
C-H	[CH2]OCC1CCC(N)C1=O + [H] (hydrogen atom)	96.5
C-H	COCC1[CH]CC(N)C1=O + [H] (hydrogen atom)	98.9
C-H	COCC1C[CH]C(N)C1=O + [H] (hydrogen atom)	99.8
N-H	COCC1CCC([NH])C1=O + [H] (hydrogen atom)	100.0